## Proton affinities (computed, gas phase, 298.15 K, from a machine-learned potential, ±2 kJ/mol)

### C#CCCCCP(C)(C)=O

ion formed	atom	proton affinity (kJ/mol)
C#CCCCCP(C)(C)=[OH+]	O	936

### C=CCCCCC(=O)OO

ion formed	atom	proton affinity (kJ/mol)
C=CCCCCC(=[OH+])OO	O	822

### C=CCCCCCN

ion formed	atom	proton affinity (kJ/mol)
C=CCCCCC[NH3+]	N	937

### C=CCCCCP(=O)(O)O

ion formed	atom	proton affinity (kJ/mol)
C=CCCCCP(O)(O)=[OH+]	O	888
C=CCCCCP(=O)(O)[OH2+]	O	736

### CC(=O)CCCCC(N)=O

ion formed	atom	proton affinity (kJ/mol)
CC(=O)CCCCC(N)=[OH+]	O	949